Reaction enthalpies from bond strengths, calculated (isolated molecules, 298.15 K, bond dissociation enthalpies in kJ/mol, from a machine-learned potential, ±2 kJ/mol)

Cc1cccc(C(=O)Cc2ccccc2)c1 + N → Nc1ccccc1 + CC(=O)c1cccc(C)c1: ΔH 15.0 kJ/mol
  broken: C-C in Cc1cccc(C(=O)Cc2ccccc2)c1 406.4, N-H in N 448.6
  formed: C-N in Nc1ccccc1 434.9, C-H in CC(=O)c1cccc(C)c1 405.1

COC(=O)C1CCN(OC(C)=O)C1 + Cl → CCl + CC(=O)ON1CCC(C(=O)O)C1: ΔH -11.8 kJ/mol
  broken: C-O in COC(=O)C1CCN(OC(C)=O)C1 361.1, Cl-H in Cl 431.1
  formed: C-Cl in CCl 349.7, O-H in CC(=O)ON1CCC(C(=O)O)C1 454.3

O=CCCc1cccs1 + O → O=CCO + Cc1cccs1: ΔH 48.0 kJ/mol
  broken: C-C in O=CCCc1cccs1 285.1, O-H in O 496.4
  formed: C-O in O=CCO 369.5, C-H in Cc1cccs1 364.0

CC(=O)CNC(=S)NC1CC1 + O → CC(=O)CO + NC(=S)NC1CC1: ΔH 37.3 kJ/mol
  broken: C-N in CC(=O)CNC(=S)NC1CC1 328.5, O-H in O 496.4
  formed: C-O in CC(=O)CO 378.1, N-H in NC(=S)NC1CC1 409.5

C=Cc1ccnc([N+](=O)[O-])n1 + BrBr → O=[N+]([O-])c1nccc(Br)n1 + C=CBr: ΔH 17.9 kJ/mol
  broken: C-C in C=Cc1ccnc([N+](=O)[O-])n1 480.3, Br-Br in BrBr 192.5
  formed: C-Br in O=[N+]([O-])c1nccc(Br)n1 321.0, C-Br in C=CBr 333.9